## Calculated geometry and vibrations (isolated molecules, Å, at the energy minimum)

### CC(=O)N[C@@H]1C[C@H]1[C@H](S)OC(=O)c1cc(F)c(F)cn1, C12H12F2N2O3S

32
CC(=O)N[C@@H]1C[C@H]1[C@H](S)OC(=O)c1cc(F)c(F)cn1
H -2.240 -2.893 -1.695
O 3.165 0.993 -0.406
S 3.152 -2.128 0.538
F -1.771 3.347 1.887
H 1.308 -3.142 -2.350
C 0.076 2.135 1.063
H 2.181 -1.009 -1.336
C 0.637 -2.212 -0.446
C 0.337 4.367 1.867
H 0.081 -4.119 -1.420
H -0.155 -1.119 -2.187
N -1.747 -2.155 -1.227
C 1.687 4.291 1.565
H -4.482 -0.858 -1.075
H 4.067 -1.185 0.281
O -1.943 -0.224 -0.071
H 0.233 -2.545 0.500
H -0.539 1.274 0.838
H -4.240 -1.259 0.620
C 1.813 -1.298 -0.352
C -2.463 -1.223 -0.535
H 2.326 5.141 1.765
C 0.522 -3.153 -1.610
C -0.476 3.277 1.608
H -4.191 -2.542 -0.610
C 2.110 0.975 0.170
O 1.350 -0.124 0.320
C 1.444 2.162 0.794
F -0.176 5.474 2.397
C -0.368 -1.949 -1.526
N 2.239 3.208 1.028
C -3.937 -1.507 -0.393

Frequencies (harmonic, cm-1): 28, 30, 41, 48, 62, 65, 76, 84, 103, 127, 154, 189, 216, 261, 277, 284, 288, 324, 349, 360, 382, 401, 422, 440, 455, 462, 489, 550, 582, 626, 634, 645, 668, 734, 786, 796, 806, 823, 844, 851, 922, 935, 936, 950, 956, 972, 1003, 1017, 1048, 1061, 1074, 1101, 1107, 1127, 1202, 1215, 1218, 1241, 1253, 1264, 1285, 1289, 1309, 1335, 1355, 1381, 1405, 1419, 1451, 1478, 1494, 1513, 1537, 1541, 1639, 1650, 1750, 1797, 2707, 3058, 3092, 3137, 3148, 3152, 3160, 3183, 3192, 3202, 3243, 3647
Zero-point energy: 6.318 eV
Entropy at 298.15 K (vibrations below 60 cm^-1 counted as 60): 613.7 J/(mol K)
Rotational constants (GHz): 0.391, 0.201, 0.139

### CC(=O)N[C@@H]1C[C@@H]1CS(=O)(=O)Nc1c[nH]cn1, C9H14N4O3S

31
CC(=O)N[C@@H]1C[C@@H]1CS(=O)(=O)Nc1c[nH]cn1
H -2.055 -1.760 0.590
H 4.612 -2.308 1.344
C 4.154 -1.700 0.584
N 4.785 -0.648 0.009
H 1.035 -1.577 -1.548
O -0.485 0.373 -2.127
H -2.204 0.418 -0.985
C -1.760 -0.725 0.704
C -4.480 1.520 -0.618
H 5.711 -0.325 0.219
H -3.837 1.887 -1.415
O 1.570 1.723 -1.758
C -3.758 0.616 0.351
N -2.514 0.222 -0.047
C -1.250 -0.313 2.046
O -4.251 0.272 1.410
H 1.311 0.983 0.814
H -1.500 0.690 2.357
C 3.934 -0.107 -0.926
N 1.615 -0.749 -1.576
C -0.286 -0.465 0.898
H -1.233 -1.052 2.832
H 0.351 -1.339 0.918
H -0.279 1.643 0.403
H -5.308 0.966 -1.056
N 2.943 -1.862 0.100
H 4.177 0.746 -1.531
C 0.361 0.763 0.327
H -4.895 2.359 -0.066
C 2.809 -0.877 -0.842
S 0.729 0.626 -1.411

Frequencies (harmonic, cm-1): 23, 31, 38, 50, 60, 82, 99, 118, 147, 168, 221, 255, 291, 318, 339, 375, 380, 410, 460, 504, 517, 542, 564, 586, 613, 636, 658, 679, 694, 752, 772, 793, 814, 835, 845, 873, 910, 924, 948, 968, 1004, 1009, 1046, 1054, 1061, 1067, 1092, 1130, 1145, 1145, 1180, 1194, 1230, 1237, 1254, 1275, 1288, 1306, 1345, 1389, 1402, 1406, 1434, 1439, 1448, 1482, 1482, 1495, 1502, 1533, 1548, 1626, 1754, 3057, 3068, 3126, 3138, 3148, 3153, 3158, 3170, 3253, 3272, 3302, 3573, 3588, 3679
Zero-point energy: 6.694 eV
Entropy at 298.15 K (vibrations below 60 cm^-1 counted as 60): 555.9 J/(mol K)
Rotational constants (GHz): 0.986, 0.230, 0.200

### CC(=O)N[C@@H]1C[C@H]1Nc1nccc2ccccc12, C14H15N3O

33
CC(=O)N[C@@H]1C[C@H]1Nc1nccc2ccccc12
H 2.513 -4.700 1.219
O -2.205 3.798 -2.483
H -0.098 5.610 -2.470
C -0.030 4.654 -2.986
C -0.568 -3.941 2.433
C 0.329 -2.081 1.170
C 1.497 -2.828 0.899
H -2.228 3.116 0.427
H -3.046 1.490 0.244
H 1.001 4.308 -2.951
C -0.839 1.392 0.487
H -1.367 -0.191 1.713
H 3.047 -0.499 -1.009
H -0.330 4.808 -4.018
H -1.477 0.866 -1.546
N -0.433 2.732 -1.559
N -0.858 0.021 0.873
C 2.504 -2.237 0.092
C 2.305 -0.976 -0.383
H 3.406 -2.784 -0.143
H -0.050 2.002 0.911
H 0.705 -5.678 2.579
C -0.704 -2.667 1.934
C -1.194 1.709 -0.930
C -2.139 2.071 0.176
C -1.001 3.693 -2.341
H 0.564 2.602 -1.590
C 1.615 -4.135 1.426
C 0.260 -0.747 0.631
N 1.204 -0.219 -0.116
C 0.606 -4.678 2.182
H -1.366 -4.381 3.013
H -1.624 -2.130 2.117

Frequencies (harmonic, cm-1): 24, 32, 41, 52, 65, 109, 119, 147, 174, 192, 266, 317, 352, 358, 387, 432, 444, 471, 482, 487, 504, 517, 553, 588, 627, 647, 658, 688, 753, 779, 805, 808, 817, 832, 879, 892, 906, 929, 968, 976, 991, 1000, 1002, 1036, 1044, 1059, 1064, 1071, 1099, 1116, 1125, 1162, 1179, 1196, 1220, 1233, 1259, 1282, 1287, 1312, 1341, 1349, 1403, 1404, 1428, 1441, 1455, 1479, 1491, 1494, 1510, 1516, 1538, 1556, 1614, 1638, 1673, 1755, 3056, 3135, 3136, 3154, 3160, 3164, 3178, 3180, 3185, 3197, 3203, 3209, 3258, 3631, 3635
Zero-point energy: 7.339 eV
Entropy at 298.15 K (vibrations below 60 cm^-1 counted as 60): 539.1 J/(mol K)
Rotational constants (GHz): 1.168, 0.186, 0.165